Geometry (computed, isolated molecules, Å, at the energy minimum)

**NCc1ccc(NO)o1, C5H8N2O2**

Rotational constants (GHz): 3.075, 1.065, 0.858

17
NCc1ccc(NO)o1
H 0.6153 2.8606 0.0333
N -2.0508 1.6466 0.4064
H 2.2558 -1.8678 0.4776
O -2.7586 1.4038 -0.8305
C 1.1714 -1.8339 0.3850
H 0.7578 -2.3136 1.2720
H 2.5090 0.8652 0.1407
N 0.7728 -2.6246 -0.7790
H 1.1269 -2.1884 -1.6209
H -2.0289 2.6548 0.4887
C -0.7419 1.1848 0.2914
C 0.4578 1.8044 0.1617
C 0.7610 -0.4043 0.3512
H -0.2357 -2.6182 -0.8603
O -0.5821 -0.1575 0.4162
C 1.4404 0.7625 0.2126
H -3.4702 0.8255 -0.5462

**NCc1ccc(O)c2c1CCN2, C9H12N2O**

Rotational constants (GHz): 1.367, 0.856, 0.555

24
NCc1ccc(O)c2c1CCN2
C 1.1433 2.3601 0.3194
H 1.6172 3.2419 -0.1045
C -0.3964 -2.0098 -0.1032
H -1.0689 -2.8408 -0.2712
C -0.7761 -0.7267 -0.4964
H 1.1071 -3.2488 0.8126
N -2.9608 0.3197 -0.2220
C 0.1161 0.3114 -0.2504
H -0.9453 2.2070 -0.3599
H -3.8805 0.4447 -0.6252
H 0.2637 1.9488 -1.6274
H 0.7291 2.6161 1.3004
H 3.0681 -2.2683 1.5652
O 2.9451 -1.3455 1.3350
C 0.0326 1.7828 -0.5713
H -3.0865 -0.1864 0.6453
H -2.5583 -1.4283 -1.4120
N 2.1076 1.2516 0.4302
C 0.8371 -2.2449 0.5070
C 1.7227 -1.2006 0.7338
C 1.3501 0.0801 0.3438
C -2.1149 -0.4686 -1.1265
H -1.9870 0.1131 -2.0416
H 2.7347 1.2912 1.2188

**NCc1ccc(OCNC(=O)n2ncnn2)nc1Cl, C9H10ClN7O2**

Rotational constants (GHz): 0.574, 0.180, 0.158

29
NCc1ccc(OCNC(=O)n2ncnn2)nc1Cl
H 2.3744 -5.3115 -0.8893
N -0.6135 2.3526 3.9409
C 0.6301 -2.4909 -0.9018
H -0.0614 4.2322 4.8200
N -0.8140 -0.5683 -0.7014
H 0.2106 -4.5744 -0.9512
H 0.8284 -4.0006 0.5800
N -0.7787 3.1792 2.0112
C -0.9972 3.2488 0.5775
H -2.3769 1.1746 -1.5030
N -0.4261 4.2269 2.7425
C -0.4726 -1.8160 -0.3999
C 1.0926 -0.4713 -2.1451
C -0.0436 0.0828 -1.5572
H -1.4886 1.2718 0.7079
H 2.2785 -2.2563 -2.2383
H 1.6784 0.1109 -2.8388
C -1.5610 1.8647 -1.3118
O -0.7889 4.2646 -0.0196
H -1.7197 2.8199 -1.7975
C 0.9505 -3.9091 -0.5027
O -0.3610 1.3552 -1.8846
Cl -1.5327 -2.6195 0.7123
N -1.4569 2.0747 0.0983
N 2.2689 -4.3113 -0.9806
H 2.9912 -3.8908 -0.4099
C -0.3325 3.6806 3.9395
N -0.8950 2.0497 2.7087
C 1.4166 -1.7694 -1.8060

**NCc1ccc(S(=O)(=O)Nc2ccccn2)cc1, C12H13N3O2S**

Rotational constants (GHz): 0.496, 0.299, 0.221

31
NCc1ccc(S(=O)(=O)Nc2ccccn2)cc1
C -0.5057 -2.3348 -2.7969
C 0.4587 -0.1708 -2.6063
H -1.6908 -0.7421 2.0921
H 0.9750 3.0338 0.3233
C -1.3093 0.5212 0.3961
H 0.9410 -3.9335 -2.6479
H 1.3233 2.2351 2.6457
H -0.1400 -1.4639 5.0522
H -1.3599 -2.9825 -2.9341
C -0.1651 0.6939 2.5183
C -1.1129 0.0815 1.6989
H 1.3217 1.6444 -2.5001
H -2.0547 0.0649 -0.2385
O -0.2998 3.4493 -1.8666
C 0.5866 1.7554 2.0146
N -0.1685 -1.1959 4.0784
N 1.6868 -0.6591 -2.4592
H -1.6409 -0.5010 -2.9394
H 1.0010 0.5971 4.2927
H 2.8416 -2.3531 -2.3805
C 0.7700 -2.8678 -2.6426
C 1.8294 -1.9877 -2.4907
H -0.7275 0.7347 4.5678
N 0.4001 1.2379 -2.6026
C 0.0241 0.2446 3.9453
H 0.5800 -1.6921 3.6123
O -2.0139 1.6711 -2.2068
S -0.7305 2.0962 -1.7578
C 0.4027 2.2049 0.7145
C -0.6766 -0.9608 -2.7939
C -0.5461 1.5792 -0.0883

**NCc1ccc(S)n1CN, C6H11N3S**

Rotational constants (GHz): 1.796, 0.898, 0.646

21
NCc1ccc(S)n1CN
C -1.6240 0.9195 -0.3448
H 1.7048 0.8306 1.2590
C -1.7502 0.5143 -1.6555
N 0.9300 1.1591 1.8229
H 0.6863 -2.2942 0.5424
N 2.1884 -1.0172 -0.1157
H -1.6610 3.1549 0.3766
N -0.6696 0.1290 0.2651
H 2.4714 -0.5480 -0.9674
C -0.8304 -0.5407 -1.8556
H -2.4339 0.9400 -2.3687
H 0.9631 -2.4279 -1.1864
H -1.0296 0.6283 2.2295
C -0.1746 -0.7538 -0.6615
H 0.0888 -0.7153 1.9870
H 0.6936 2.1005 1.5417
C -0.1892 0.2759 1.6386
S -2.5345 2.1452 0.5065
H 2.9156 -1.6858 0.1048
C 0.9176 -1.7187 -0.3556
H -0.6625 -1.0958 -2.7631

**NCc1ccc([N+](=O)[O-])cc1NS(=O)(=O)c1cnoc1, C10H10N4O5S**

Rotational constants (GHz): 0.390, 0.274, 0.209

30
NCc1ccc([N+](=O)[O-])cc1NS(=O)(=O)c1cnoc1
O -1.7352 -2.7371 2.1810
C 1.3201 0.7916 -1.0146
O -1.1704 1.8669 2.9244
C -0.6529 -0.6554 -2.2859
N -1.7116 -1.4380 -2.9391
O -1.4672 -1.9110 -4.0378
C -1.3827 -0.5625 2.1522
H -2.9009 -1.6225 0.9015
C 2.3931 1.6300 -0.3710
C -0.5163 -1.2047 3.0791
C 0.0302 0.7144 -0.4544
C 0.6038 -0.6199 -2.8581
H -1.9805 -0.0253 -0.7405
O -2.6647 1.3105 1.0049
H 2.0779 2.6758 -0.3834
H 0.7999 -1.1480 -3.7768
H 2.5754 0.1773 -2.6263
N -0.1896 1.3929 0.7586
C -2.1111 -1.5833 1.6321
H 0.2225 -0.7617 3.7256
C -0.9695 0.0016 -1.1085
O -2.7679 -1.5749 -2.3378
N 2.5921 1.2552 1.0348
H 0.6783 1.5247 1.2864
S -1.4669 1.1244 1.7488
C 1.5816 0.1194 -2.2032
N -0.7149 -2.4929 3.1068
H 2.9700 0.3186 1.0977
H 3.3020 1.5558 -0.9721
H 3.2556 1.8780 1.4755